## Geometry, computed (gas phase, Å, at the energy minimum)

### C=C(c1n[nH]nc1C=O)[C@@H](C)[C@H]1CC[C@@H](F)C1, C12H16FN3O

33
C=C(c1n[nH]nc1C=O)[C@@H](C)[C@H]1CC[C@@H](F)C1 C12H16FN3O
C 1.249 -0.850 2.206
C 0.507 -0.933 1.095
C -0.908 -1.327 1.168
N -1.528 -1.845 0.101
N -2.767 -2.058 0.518
N -3.038 -1.723 1.752
C -1.873 -1.250 2.214
C -1.903 -0.752 3.598
O -0.961 -0.339 4.233
C 1.118 -0.627 -0.259
C 1.371 -1.891 -1.083
C 0.323 0.414 -1.051
C -0.051 1.664 -0.242
C -0.257 2.728 -1.315
C 0.906 2.482 -2.256
F 2.048 3.073 -1.698
C 1.101 0.966 -2.271
H 2.287 -0.555 2.134
H 0.848 -1.056 3.185
H -3.462 -2.457 -0.088
H -2.916 -0.789 4.029
H 2.090 -0.173 -0.036
H 1.958 -2.609 -0.511
H 0.434 -2.363 -1.369
H 1.925 -1.647 -1.989
H -0.598 -0.053 -1.407
H -0.926 1.510 0.388
H 0.779 1.950 0.407
H -0.268 3.751 -0.947
H -1.189 2.543 -1.855
H 0.788 2.924 -3.243
H 0.744 0.538 -3.207
H 2.169 0.757 -2.201

Rotational constants (GHz): 0.779, 0.276, 0.264

### C=C(c1n[nH]nc1C=O)[C@@H](C)[C@H]1CC[C@H](F)C1, C12H16FN3O

33
C=C(c1n[nH]nc1C=O)[C@@H](C)[C@H]1CC[C@H](F)C1 C12H16FN3O
C 1.654 1.241 1.144
C 1.265 0.093 0.575
C 1.818 -0.315 -0.726
N 1.819 -1.606 -1.073
N 2.375 -1.619 -2.275
N 2.736 -0.463 -2.769
C 2.400 0.408 -1.807
C 2.652 1.821 -2.120
O 2.454 2.763 -1.387
C 0.280 -0.865 1.214
C 0.306 -0.814 2.738
C -1.160 -0.660 0.705
C -1.826 0.663 1.120
C -2.920 0.928 0.061
C -2.785 -0.190 -0.966
F -3.652 -1.234 -0.619
C -1.362 -0.680 -0.812
H 2.336 1.915 0.653
H 1.280 1.527 2.117
H 2.510 -2.476 -2.781
H 3.052 1.959 -3.137
H 0.578 -1.870 0.911
H 1.309 -1.003 3.118
H -0.364 -1.573 3.142
H -0.025 0.150 3.121
H -1.751 -1.483 1.117
H -1.088 1.466 1.105
H -2.235 0.613 2.127
H -3.927 0.918 0.475
H -2.773 1.892 -0.424
H -3.053 0.104 -1.979
H -1.202 -1.654 -1.272
H -0.702 0.046 -1.296

Rotational constants (GHz): 0.662, 0.313, 0.295